# Isomers, calculated (gas phase, 298.15 K)

## C14H22N6O3S (±1.4 kJ/mol)

isomer: ΔH relative to the lowest isomer listed (kJ/mol)
- O=[N+]([O-])[C@@H]1Cc2sc(/C=N/[C@H]3CCCCN3)nc2NCN1CCO: 0.0
- O=[N+]([O-])[C@@H]1Cc2sc(/C=N\[C@H]3CCCCN3)nc2NCN1CCO: 13.8
- O=[N+]([O-])[C@@H]1Cc2sc(/C=N/[C@@H]3CCCCN3)nc2NCN1CCO: 14.8
- O=[N+]([O-])[C@@H]1Cc2sc(/C=N\[C@@H]3CCCCN3)nc2NCN1CCO: 30.0

## C12H13ClOS (±1 kJ/mol)

- CS[C@@H]1CC[C@H](c2ccc(Cl)cc2)C1=O: 0.0
- CS[C@@H]1CC[C@@H](c2ccc(Cl)cc2)C1=O: 6.6

## C8H7ClO3 (±2 kJ/mol)

- O=C(Cl)/C=C/[C@@H](O)c1ccco1: 0.0
- Clc1ccc([C@@H]2COOO2)cc1: 381.7

## C7H10N2O2S (±2 kJ/mol)

- COCNC(=O)Nc1cccs1: 0.0
- CNc1cnccc1S(C)(=O)=O: 45.1
- CCc1cnc(S(C)(=O)=O)cn1: 54.7
- OCCNC(=S)Nc1ccco1: 57.7
- CC(C)(C)c1nc([N+](=O)[O-])cs1: 237.0

## C5H10S2 (±0.7 kJ/mol)

- CSC/C=C/CS: 0.0
- CSC/C=C\CS: 6.1

## C9H14N2O (±2 kJ/mol)

- CC(=O)Nc1ccc(C(C)C)[nH]1: 0.0
- CC(C)c1ccnc(CCO)n1: 40.3
- NCCOc1cccc(CN)c1: 107.7
- CC(=O)Cc1ccc(N(C)C)[nH]1: 110.1
- COc1cccc(NCCN)c1: 112.7
- CN(C)COc1cccc(N)c1: 114.9
- CN(C)c1cccc(OCN)c1: 124.4
- COCc1ncccc1N(C)C: 172.0